# Proton affinities of CN(C=O)CC(N)=O (computed, isolated molecules, 298.15 K, machine-learned potential, ±0.02 eV)

ion formed	atom	proton affinity (eV)
CN(C=[OH+])CC(N)=O	O	9.374
CN(C=O)CC(N)=[OH+]	O	9.362